Bond lengths and angles (calculated, isolated molecules, atoms numbered as in the SMILES, hydrogens last)

**O=C=C(CBr)C(=O)O**

| bond | length (Å) |
| --- | --- |
| O1=C2 | 1.150 |
| C2=C3 | 1.330 |
| C3-C4 | 1.484 |
| C4-Br5 | 1.962 |
| C3-C6 | 1.461 |
| C6=O7 | 1.203 |
| C6-O8 | 1.351 |
| C4-H9 | 1.084 |
| C4-H10 | 1.083 |
| O8-H11 | 0.965 |

| angle | value (degrees) |
| --- | --- |
| O1-C2-C3 | 178.8 |
| C2-C3-C4 | 121.3 |
| C2-C3-C6 | 118.6 |
| C4-C3-C6 | 120.0 |
| C3-C4-Br5 | 112.6 |
| C3-C6-O7 | 124.2 |
| C3-C6-O8 | 112.3 |
| O7-C6-O8 | 123.6 |

**O=C=C(CBr)C(F)(F)F**

| bond | length (Å) |
| --- | --- |
| O1=C2 | 1.153 |
| C2=C3 | 1.323 |
| C3-C4 | 1.485 |
| C4-Br5 | 1.962 |
| C3-C6 | 1.488 |
| C6-F7 | 1.335 |
| C6-F8 | 1.340 |
| C6-F9 | 1.338 |
| C4-H10 | 1.083 |
| C4-H11 | 1.084 |

| angle | value (degrees) |
| --- | --- |
| O1-C2-C3 | 178.3 |
| C2-C3-C4 | 120.9 |
| C2-C3-C6 | 117.8 |
| C4-C3-C6 | 121.2 |
| C3-C4-Br5 | 113.5 |
| C3-C6-F7 | 112.6 |
| C3-C6-F8 | 111.2 |
| C3-C6-F9 | 111.0 |
| F7-C6-F8 | 106.4 |
| F7-C6-F9 | 107.7 |
| F8-C6-F9 | 107.7 |

**O=C=C(CBr)CC(=O)O**

| bond | length (Å) |
| --- | --- |
| O1=C2 | 1.161 |
| C2=C3 | 1.318 |
| C3-C4 | 1.483 |
| C4-Br5 | 1.975 |
| C3-C6 | 1.499 |
| C6-C7 | 1.510 |
| C7=O8 | 1.202 |
| C7-O9 | 1.346 |
| C4-H10 | 1.084 |
| C4-H11 | 1.084 |
| C6-H12 | 1.089 |
| C6-H13 | 1.093 |
| O9-H14 | 0.966 |

| angle | value (degrees) |
| --- | --- |
| O1-C2-C3 | 179.4 |
| C2-C3-C4 | 118.7 |
| C2-C3-C6 | 120.1 |
| C4-C3-C6 | 121.1 |
| C3-C4-Br5 | 111.5 |
| C3-C6-C7 | 113.0 |
| C6-C7-O8 | 126.2 |
| C6-C7-O9 | 110.7 |
| O8-C7-O9 | 123.1 |

**O=C=C(CBr)OC(F)(F)F**

| bond | length (Å) |
| --- | --- |
| O1=C2 | 1.157 |
| C2=C3 | 1.327 |
| C3-C4 | 1.471 |
| C4-Br5 | 1.963 |
| C3-O6 | 1.398 |
| O6-C7 | 1.357 |
| C7-F8 | 1.333 |
| C7-F9 | 1.331 |
| C7-F10 | 1.314 |
| C4-H11 | 1.084 |
| C4-H12 | 1.085 |

| angle | value (degrees) |
| --- | --- |
| O1-C2-C3 | 178.1 |
| C2-C3-C4 | 122.4 |
| C2-C3-O6 | 117.3 |
| C4-C3-O6 | 119.8 |
| C3-C4-Br5 | 112.3 |
| C3-O6-C7 | 114.4 |
| O6-C7-F8 | 112.2 |
| O6-C7-F9 | 112.0 |
| O6-C7-F10 | 107.5 |
| F8-C7-F9 | 107.2 |
| F8-C7-F10 | 109.0 |
| F9-C7-F10 | 108.9 |